# Bond strengths, computed (gas phase, 298.15 K, from a machine-learned potential, ±0.4 kcal/mol)

## CC(C)(C)C=C=O

bond: radicals formed, bond dissociation enthalpy (kcal/mol)
C-C: [CH3] + C[C](C)C=C=O, 78.2
C-C: C[C](C)C + [CH]=C=O, 89.9
C-H: [CH2]C(C)(C)C=C=O + [H], 102.3
C-H: CC(C)(C)[C]=C=O + [H], 101.7

## CCC=C=O

C-C: [CH3] + [CH2]C=C=O, 78.3
C-C: [CH2]C + [CH]=C=O, 91.4
C-H: [CH2]CC=C=O + [H], 101.7
C-H: C[CH]C=C=O + [H], 88.2
C-H: CC[C]=C=O + [H], 101.0